**Computed electron affinities of radicals (isolated molecules, 298.15 K, from a machine-learned potential, ±0.6 kcal/mol)**

{"radical": "[NH]S(=O)(=O)c1ccc(Br)cc1", "anion": "[NH-]S(=O)(=O)c1ccc(Br)cc1", "electron_affinity_kcal_per_mol": 82.6}
{"radical": "[NH]S(=O)(=O)c1ccc(CCCC2(F)CCNC2F)cc1", "anion": "[NH-]S(=O)(=O)c1ccc(CCCC2(F)CCNC2F)cc1", "electron_affinity_kcal_per_mol": 80.0}